**Calculated reaction enthalpies from bond strengths (isolated molecules, 298.15 K, bond dissociation enthalpies in kcal/mol, ±0.5 kcal/mol)**

Cc1ccc(CN)nc1 + ClCl → Cl + NCc1ccc(CCl)cn1; broken H-C in Cc1ccc(CN)nc1 90.0, Cl-Cl in ClCl 57.8; formed H-Cl in Cl 103.0, C-Cl in NCc1ccc(CCl)cn1 71.6; ΔH 147.8 - 174.6 = -26.8 kcal/mol